Proton affinities (computed, gas phase, 298.15 K, ±2 kJ/mol)

CC(C)(C)C1CCN(CN)C1:

ion formed                atom  proton affinity (kJ/mol)
CC(C)(C)C1CC[NH+](CN)C1   N     985.5
CC(C)(C)C1CCN(C[NH3+])C1  N     927.3

C1CC2SCC2CO1:

ion formed        atom  proton affinity (kJ/mol)
C1CC2[SH+]CC2CO1  S     843.0
C1CC2SCC2C[OH+]1  O     840.3

CCC1CCC(NC(C)=O)CC1:

ion formed               atom  proton affinity (kJ/mol)
CCC1CCC(NC(C)=[OH+])CC1  O     915.4

C=CCCCOO:

ion formed     atom  proton affinity (kJ/mol)
C=CCCC[OH+]O   O     805.5
C=CCCCO[OH2+]  O     789.1

CC(=O)OC1CC(=O)N(C(C)C)C1:

ion formed                     atom  proton affinity (kJ/mol)
CC(=O)OC1CC(=[OH+])N(C(C)C)C1  O     921.7
CC(=[OH+])OC1CC(=O)N(C(C)C)C1  O     817.0
CC(=O)[OH+]C1CC(=O)N(C(C)C)C1  O     751.9

C=CC(SC=CCC(=O)O)C1CC1:

ion formed                  atom  proton affinity (kJ/mol)
C=CC(SC=CCC(O)=[OH+])C1CC1  O     867.6
C=CC([SH+]C=CCC(=O)O)C1CC1  S     854.7

N#CC=CC(N)O:

ion formed        atom  proton affinity (kJ/mol)
N#CC=CC([NH3+])O  N     874.6
[NH+]#CC=CC(N)O   N     813.4